**Bond lengths and angles (computed, gas phase, atoms numbered as in the SMILES, hydrogens last)**

CCN(c1cn(CN)c(C(F)(F)F)c1Br)[C@@H](N)c1nnns1

bond: length (Å)
C1-C2: 1.516
C2-N3: 1.467
N3-C4: 1.413
C4:C5: 1.382
C5:N6: 1.360
N6-C7: 1.474
C7-N8: 1.431
N6:C9: 1.376
C9-C10: 1.485
C10-F11: 1.351
C10-F12: 1.344
C10-F13: 1.324
C9:C14: 1.381
C14-Br15: 1.865
N3-C16: 1.456
C16-N17: 1.447
C16-C18: 1.515
C18:N19: 1.308
N19:N20: 1.360
N20:N21: 1.281
N21:S22: 1.673
C14:C4: 1.422
S22:C18: 1.697
C1-H23: 1.089
C1-H24: 1.090
C1-H25: 1.089
C2-H26: 1.092
C2-H27: 1.094
C5-H28: 1.077
C7-H29: 1.087
C7-H30: 1.085
N8-H31: 1.009
N8-H32: 1.010
C16-H33: 1.092
N17-H34: 1.015
N17-H35: 1.012

angle: value (degrees)
C1-C2-N3: 110.6
C2-N3-C4: 115.0
C2-N3-C16: 115.9
C4-N3-C16: 114.4
N3-C4-C5: 128.7
N3-C4-C14: 125.1
C5-C4-C14: 106.1
C4-C5-N6: 109.2
C5-N6-C7: 123.0
C5-N6-C9: 109.1
C7-N6-C9: 127.2
N6-C7-N8: 116.0
N6-C9-C10: 120.7
N6-C9-C14: 107.7

CCN(c1cn[nH]c1)c1cc(C#N)c(N)cc1C

bond: length (Å)
C1-C2: 1.524
C2-N3: 1.460
N3-C4: 1.397
C4:C5: 1.416
C5:N6: 1.329
N6:N7: 1.335
N7:C8: 1.360
N3-C9: 1.423
C9:C10: 1.387
C10:C11: 1.395
C11-C12: 1.429
C12#N13: 1.160
C11:C14: 1.404
C14-N15: 1.381
C14:C16: 1.396
C16:C17: 1.389
C17-C18: 1.500
C8:C4: 1.382
C17:C9: 1.407
C1-H19: 1.090
C1-H20: 1.089
C1-H21: 1.089
C2-H22: 1.090
C2-H23: 1.091
C5-H24: 1.076
N7-H25: 1.002
C8-H26: 1.074
C10-H27: 1.081
N15-H28: 1.005
N15-H29: 1.007
C16-H30: 1.083
C18-H31: 1.088
C18-H32: 1.088
C18-H33: 1.091

angle: value (degrees)
C1-C2-N3: 114.5
C2-N3-C4: 116.4
C2-N3-C9: 115.3
C4-N3-C9: 117.4
N3-C4-C5: 127.0
N3-C4-C8: 128.5
C5-C4-C8: 104.4
C4-C5-N6: 111.7
C5-N6-N7: 104.6
N6-N7-C8: 113.3
N7-C8-C4: 106.0
N3-C9-C10: 121.4
N3-C9-C17: 119.5
C10-C9-C17: 119.2

CCN(c1cn[nH]n1)S(=O)(=O)c1cccc([Si](C)(C)C)c1

bond: length (Å)
C1-C2: 1.516
C2-N3: 1.475
N3-C4: 1.405
C4:C5: 1.406
C5:N6: 1.330
N6:N7: 1.320
N7:N8: 1.325
N3-S9: 1.661
S9=O10: 1.425
S9=O11: 1.425
S9-C12: 1.758
C12:C13: 1.393
C13:C14: 1.388
C14:C15: 1.393
C15:C16: 1.399
C16-Si17: 1.879
Si17-C18: 1.866
Si17-C19: 1.867
Si17-C20: 1.866
C16:C21: 1.400
N8:C4: 1.332
C21:C12: 1.391
C1-H22: 1.088
C1-H23: 1.087
C1-H24: 1.089
C2-H25: 1.086
C2-H26: 1.092
C5-H27: 1.073
N7-H28: 1.003
C13-H29: 1.080
C14-H30: 1.081
C15-H31: 1.083
C18-H32: 1.091
C18-H33: 1.091
C18-H34: 1.091
C19-H35: 1.091
C19-H36: 1.091
C19-H37: 1.091
C20-H38: 1.091
C20-H39: 1.090
C20-H40: 1.091
C21-H41: 1.083

angle: value (degrees)
C1-C2-N3: 110.6
C2-N3-C4: 116.0
C2-N3-S9: 116.9
C4-N3-S9: 115.9
N3-C4-C5: 129.8
N3-C4-N8: 121.3
C5-C4-N8: 108.9
C4-C5-N6: 108.1
C5-N6-N7: 103.5
N6-N7-N8: 116.7
N7-N8-C4: 102.8
N3-S9-O10: 106.5
N3-S9-O11: 106.2
N3-S9-C12: 104.3

CCN(c1cscc1Cl)S(=O)(=O)[C@@H]1CC[C@H](C(=O)O)C1

bond: length (Å)
C1-C2: 1.517
C2-N3: 1.473
N3-C4: 1.411
C4:C5: 1.369
C5:S6: 1.705
S6:C7: 1.710
C7:C8: 1.362
C8-Cl9: 1.719
N3-S10: 1.639
S10=O11: 1.430
S10=O12: 1.431
S10-C13: 1.782
C13-C14: 1.541
C14-C15: 1.525
C15-C16: 1.537
C16-C17: 1.503
C17=O18: 1.203
C17-O19: 1.351
C16-C20: 1.532
C8:C4: 1.431
C20-C13: 1.541
C1-H21: 1.089
C1-H22: 1.090
C1-H23: 1.090
C2-H24: 1.086
C2-H25: 1.090
C5-H26: 1.076
C7-H27: 1.076
C13-H28: 1.090
C14-H29: 1.091
C14-H30: 1.088
C15-H31: 1.091
C15-H32: 1.087
C16-H33: 1.092
O19-H34: 0.966
C20-H35: 1.087
C20-H36: 1.089

angle: value (degrees)
C1-C2-N3: 112.3
C2-N3-C4: 117.9
C2-N3-S10: 120.8
C4-N3-S10: 119.6
N3-C4-C5: 125.8
N3-C4-C8: 122.9
C5-C4-C8: 111.2
C4-C5-S6: 111.9
C5-S6-C7: 92.6
S6-C7-C8: 110.7
C7-C8-Cl9: 123.8
C7-C8-C4: 113.5
Cl9-C8-C4: 122.7
N3-S10-O11: 109.5